## Electron affinities of radicals, computed (gas phase, 298.15 K, from a machine-learned potential, ±0.02 eV)

| radical | anion | electron affinity (eV) |
| --- | --- | --- |
| [CH2]S(=O)(=O)C1=CC1C=O | [CH2-]S(=O)(=O)C1=CC1C=O | 3.004 |
| CS(=O)(=O)C1=C[C]1C=O | CS(=O)(=O)C1=C[C-]1C=O | 2.041 |